**Geometry (computed, gas phase, Å, at the energy minimum)**

12
C4H7P
C -2.640 0.021 -0.197
H -3.630 0.028 -0.582
H 0.357 -2.335 0.402
C -1.509 0.013 0.240
H 1.913 1.436 0.310
H 0.731 1.289 -1.011
H 1.891 -1.466 0.324
C 0.852 1.399 0.065
P 0.095 0.002 0.989
C 0.831 -1.411 0.075
H 0.394 2.331 0.387
H 0.715 -1.307 -1.002
SMILES: C#CP(C)C